Computed conformers of O=C(CC1CCC1)C[C@@H](O)CCl (isolated molecules, atoms numbered as in the SMILES, hydrogens last, from a machine-learned potential, ±0.1 kcal/mol):

conformer: shape | ΔE (kcal/mol)
1: O1-C2-C3-C4 0°; C2-C3-C4-C5 -175°; O1-C2-C8-C9 25°; C2-C8-C9-O10 -63°; C8-C9-O10-H25 52°; hydrogen bond O10-H···O1 2.00 Å | 0.00
2: O1-C2-C3-C4 -86°; C2-C3-C4-C5 -179°; O1-C2-C8-C9 11°; C2-C8-C9-O10 -57°; C8-C9-O10-H25 55°; hydrogen bond O10-H···O1 2.01 Å | 0.08
3: O1-C2-C3-C4 9°; C2-C3-C4-C5 172°; O1-C2-C8-C9 22°; C2-C8-C9-O10 -62°; C8-C9-O10-H25 53°; hydrogen bond O10-H···O1 2.01 Å | 0.73
4: O1-C2-C3-C4 8°; C2-C3-C4-C5 74°; O1-C2-C8-C9 -6°; C2-C8-C9-O10 62°; C8-C9-O10-H25 -63°; hydrogen bond O10-H···O1 2.08 Å | 0.83
5: O1-C2-C3-C4 4°; C2-C3-C4-C5 71°; O1-C2-C8-C9 5°; C2-C8-C9-O10 167°; C8-C9-O10-H25 175° | 1.35